## Table cut from table salt, Na16Cl16, calculated

Root-mean-square spreads of the atoms along three axes (Å): as cut 3.9 × 3.1 × 2.2, relaxed 4.4 × 2.3 × 1.9

Energy released: 9.8 eV, ±2%